## Calculated bond lengths and angles of O=S(=O)(N[C@H]1CO[C@H]2CCN[C@@H]2C1)[C@@H]1CC[C@H](CO)C1 (gas phase, atoms numbered as in the SMILES, hydrogens last)

bond,length (Å)
O1=S2,1.432
S2=O3,1.431
S2-N4,1.642
N4-C5,1.472
C5-C6,1.529
C6-O7,1.425
O7-C8,1.414
C8-C9,1.516
C9-C10,1.555
C10-N11,1.492
N11-C12,1.459
C12-C13,1.506
S2-C14,1.775
C14-C15,1.531
C15-C16,1.530
C16-C17,1.534
C17-C18,1.521
C18-O19,1.412
C17-C20,1.543
C13-C5,1.535
C20-C14,1.541
C12-C8,1.517

angle,value (degrees)
O1-S2-O3,121.1
O1-S2-N4,107.5
O1-S2-C14,106.5
O3-S2-N4,107.4
O3-S2-C14,107.9
N4-S2-C14,105.3
S2-N4-C5,121.6
N4-C5-C6,108.7
N4-C5-C13,110.8
C6-C5-C13,110.2
C5-C6-O7,112.7
C6-O7-C8,109.1
O7-C8-C9,115.0
O7-C8-C12,111.1